## Proton affinities, computed (gas phase, 298.15 K, ±1.8 kJ/mol)

### CSC(=O)CC=O

{"ion_formed": "CSC(=[OH+])CC=O", "atom": "O", "proton_affinity_kj_per_mol": 853}
{"ion_formed": "C[SH+]C(=O)CC=O", "atom": "S", "proton_affinity_kj_per_mol": 786}

### N=CC=CCCO

{"ion_formed": "[NH2+]=CC=CCCO", "atom": "N", "proton_affinity_kj_per_mol": 962}

### N#CCCCCCl

{"ion_formed": "[NH+]#CCCCCCl", "atom": "N", "proton_affinity_kj_per_mol": 803}

### C=CC(N)OC(C)=O

{"ion_formed": "C=CC([NH3+])OC(C)=O", "atom": "N", "proton_affinity_kj_per_mol": 901}
{"ion_formed": "C=CC(N)OC(C)=[OH+]", "atom": "O", "proton_affinity_kj_per_mol": 868}

### NCCO[N+](=O)[O-]

{"ion_formed": "[NH3+]CCO[N+](=O)[O-]", "atom": "N", "proton_affinity_kj_per_mol": 883}